## Conformers, computed (gas phase, atoms numbered as in the SMILES, hydrogens last, ±0.1 kcal/mol)

### COC(=O)c1ncnnc1CC(=O)[C@H]1SCC[C@]1(Cl)OC

{"conformer": "1", "shape": "C1-O2-C3-O4 3°; O2-C3-C5-N6 -41°; N9-C10-C11-C12 116°; C10-C11-C12-O13 17°; C11-C12-C14-S15 -177°", "delta_e_kcal_per_mol": 0.00}
{"conformer": "2", "shape": "C1-O2-C3-O4 5°; O2-C3-C5-N6 -145°; N9-C10-C11-C12 -123°; C10-C11-C12-O13 -5°; C11-C12-C14-S15 126°", "delta_e_kcal_per_mol": 0.12}
{"conformer": "3", "shape": "C1-O2-C3-O4 3°; O2-C3-C5-N6 -37°; N9-C10-C11-C12 117°; C10-C11-C12-O13 19°; C11-C12-C14-S15 -21°", "delta_e_kcal_per_mol": 0.44}
{"conformer": "4", "shape": "C1-O2-C3-O4 4°; O2-C3-C5-N6 -143°; N9-C10-C11-C12 -117°; C10-C11-C12-O13 -21°; C11-C12-C14-S15 -60°", "delta_e_kcal_per_mol": 0.94}
{"conformer": "5", "shape": "C1-O2-C3-O4 -5°; O2-C3-C5-N6 144°; N9-C10-C11-C12 118°; C10-C11-C12-O13 18°; C11-C12-C14-S15 -175°", "delta_e_kcal_per_mol": 1.19}

### COC(=O)c1ncnnc1CC(=O)[C@H]1SCC[C@@]1(Cl)OC

{"conformer": "1", "shape": "C1-O2-C3-O4 3°; O2-C3-C5-N6 -38°; N9-C10-C11-C12 120°; C10-C11-C12-O13 9°; C11-C12-C14-S15 86°", "delta_e_kcal_per_mol": 0.00}
{"conformer": "2", "shape": "C1-O2-C3-O4 -3°; O2-C3-C5-N6 39°; N9-C10-C11-C12 -121°; C10-C11-C12-O13 0°; C11-C12-C14-S15 137°", "delta_e_kcal_per_mol": 0.54}
{"conformer": "3", "shape": "C1-O2-C3-O4 2°; O2-C3-C5-N6 -36°; N9-C10-C11-C12 118°; C10-C11-C12-O13 10°; C11-C12-C14-S15 -63°", "delta_e_kcal_per_mol": 1.88}
{"conformer": "4", "shape": "C1-O2-C3-O4 4°; O2-C3-C5-N6 -147°; N9-C10-C11-C12 -123°; C10-C11-C12-O13 0°; C11-C12-C14-S15 135°", "delta_e_kcal_per_mol": 1.95}

### CS(=O)(=O)[C@H](CS)CC=O

{"conformer": "1", "shape": "C1-S2-C5-C6 -64°; S2-C5-C6-S7 -80°; C5-C6-S7-H17 59°; S2-C5-C8-C9 -167°; C5-C8-C9-O10 8°", "delta_e_kcal_per_mol": 0.00}
{"conformer": "2", "shape": "C1-S2-C5-C6 -172°; S2-C5-C6-S7 173°; C5-C6-S7-H17 -68°; S2-C5-C8-C9 -91°; C5-C8-C9-O10 -2°", "delta_e_kcal_per_mol": 0.11}
{"conformer": "3", "shape": "C1-S2-C5-C6 -164°; S2-C5-C6-S7 -77°; C5-C6-S7-H17 59°; S2-C5-C8-C9 -92°; C5-C8-C9-O10 0°", "delta_e_kcal_per_mol": 0.78}
{"conformer": "4", "shape": "C1-S2-C5-C6 52°; S2-C5-C6-S7 167°; C5-C6-S7-H17 -68°; S2-C5-C8-C9 78°; C5-C8-C9-O10 -3°", "delta_e_kcal_per_mol": 1.13}
{"conformer": "5", "shape": "C1-S2-C5-C6 -130°; S2-C5-C6-S7 171°; C5-C6-S7-H17 81°; S2-C5-C8-C9 -70°; C5-C8-C9-O10 -13°", "delta_e_kcal_per_mol": 1.22}

### CSNC(=S)NC(C)=O

{"conformer": "1", "shape": "C1-S2-N3-C4 -77°; S2-N3-C4-S5 3°; N3-C4-N6-C7 -1°; C4-N6-C7-C8 -177°; hydrogen bond N3-H···O9 1.84 Å", "delta_e_kcal_per_mol": 0.00}
{"conformer": "2", "shape": "C1-S2-N3-C4 -85°; S2-N3-C4-S5 176°; N3-C4-N6-C7 179°; C4-N6-C7-C8 0°", "delta_e_kcal_per_mol": 4.03}
{"conformer": "3", "shape": "C1-S2-N3-C4 -125°; S2-N3-C4-S5 -151°; N3-C4-N6-C7 49°; C4-N6-C7-C8 169°", "delta_e_kcal_per_mol": 7.44}

### CS(=O)(=O)[C@H]1COC[C@@H]1/N=C/[C@@H]1CC[C@@H]2CCC[C@H]3COC[C@]23C1

{"conformer": "1", "shape": "C1-S2-C5-C6 -55°; C8-C9-N10-C11 118°; N10-C11-C12-C13 -17°", "delta_e_kcal_per_mol": 0.00}
{"conformer": "2", "shape": "C1-S2-C5-C6 -55°; C8-C9-N10-C11 129°; N10-C11-C12-C13 -118°", "delta_e_kcal_per_mol": 0.55}
{"conformer": "3", "shape": "C1-S2-C5-C6 158°; C8-C9-N10-C11 124°; N10-C11-C12-C13 11°", "delta_e_kcal_per_mol": 1.15}
{"conformer": "4", "shape": "C1-S2-C5-C6 -54°; C8-C9-N10-C11 134°; N10-C11-C12-C13 6°", "delta_e_kcal_per_mol": 1.20}
{"conformer": "5", "shape": "C1-S2-C5-C6 -54°; C8-C9-N10-C11 139°; N10-C11-C12-C13 14°", "delta_e_kcal_per_mol": 1.26}

### C=Cc1nnc(C(=O)OC)cc1P(C)C

{"conformer": "1", "shape": "C1-C2-C3-N4 16°; N5-C6-C7-O8 -179°; C6-C7-O9-C10 -180°; C11-C12-P13-C14 -7°", "delta_e_kcal_per_mol": 0.00}
{"conformer": "2", "shape": "C1-C2-C3-N4 0°; N5-C6-C7-O8 -180°; C6-C7-O9-C10 -180°; C11-C12-P13-C14 50°", "delta_e_kcal_per_mol": 1.57}
{"conformer": "3", "shape": "C1-C2-C3-N4 15°; N5-C6-C7-O8 1°; C6-C7-O9-C10 180°; C11-C12-P13-C14 -6°", "delta_e_kcal_per_mol": 1.81}
{"conformer": "4", "shape": "C1-C2-C3-N4 154°; N5-C6-C7-O8 -179°; C6-C7-O9-C10 -179°; C11-C12-P13-C14 116°", "delta_e_kcal_per_mol": 2.12}